Computed reaction thermochemistry (isolated molecules, 298.15 K, ±0.6 to 1.2 kcal/mol)

reaction	type	heat of reaction (kcal/mol)	Gibbs energy of reaction (kcal/mol)
ethane, CC + CC1(Cl)CCC2CCCNC2(C(F)F)C1 = CCC1(Cl)CCC2CCCNC2(C(F)F)C1 + methane, C	reverse of the exchange of groups with methane	-2.3	-1.3
CCC1(Cl)CCC2CCC(Cl)NC2(C(F)F)C1 + hydrogen chloride, Cl = CCC1(Cl)CCC2CCCNC2(C(F)F)C1 + chlorine, ClCl	reverse of the chlorination of a saturated carbon	32.3	31.5
CCC1(Cl)CCC2(Cl)CCCNC2(C(F)F)C1 + hydrogen chloride, Cl = CCC1(Cl)CCC2CCCNC2(C(F)F)C1 + chlorine, ClCl	reverse of the chlorination of a saturated carbon	26.9	25.5
CC=C1CCC2CCCNC2(C(F)F)C1 + hydrogen chloride, Cl = CCC1(Cl)CCC2CCCNC2(C(F)F)C1	reverse of the loss of hydrogen chloride	-14.5	-2.9
CCC1(O)CCC2CCCNC2(C(F)F)C1 + hydrogen chloride, Cl = CCC1(Cl)CCC2CCCNC2(C(F)F)C1 + water, O	reverse of the exchange of chlorine for hydroxyl	0.4	-0.4
CCC1=CCC2CCCNC2(C(F)F)C1 + hydrogen chloride, Cl = CCC1(Cl)CCC2CCCNC2(C(F)F)C1	reverse of the loss of hydrogen chloride	-12.8	-1.2
CCC1(Cl)CCC(Cl)CO1 + hydrogen chloride, Cl = CCC1(Cl)CCCCO1 + chlorine, ClCl	reverse of the chlorination of a saturated carbon	30.7	30.2
CC=C1CCCCO1 + hydrogen chloride, Cl = CCC1(Cl)CCCCO1	reverse of the loss of hydrogen chloride	-18.9	-7.3
ethane, CC + CC1(Cl)CCCCO1 = CCC1(Cl)CCCCO1 + methane, C	reverse of the exchange of groups with methane	-2.6	-1.7
CCC1(Cl)CCCC(Cl)O1 + hydrogen chloride, Cl = CCC1(Cl)CCCCO1 + chlorine, ClCl	reverse of the chlorination of a saturated carbon	30.4	29.8
CCC1=CCCCO1 + hydrogen chloride, Cl = CCC1(Cl)CCCCO1	reverse of the loss of hydrogen chloride	-16.0	-4.3
CCC1(O)CCCCO1 + hydrogen chloride, Cl = CCC1(Cl)CCCCO1 + water, O	reverse of the exchange of chlorine for hydroxyl	-1.4	-1.9
CCC1(N=CN2CCC(F)(Cl)CC2C(F)(F)F)CCCCC1 + hydrogen chloride, Cl = CCC1(N=CN2CCC(F)CC2C(F)(F)F)CCCCC1 + chlorine, ClCl	reverse of the chlorination of a saturated carbon	29.5	28.9
ethane, CC + CC1(N=CN2CCC(F)CC2C(F)(F)F)CCCCC1 = CCC1(N=CN2CCC(F)CC2C(F)(F)F)CCCCC1 + methane, C	reverse of the exchange of groups with methane	-1.9	-0.7
CCC1(N=CN2CCC(F)CC2C)CCCCC1 + fluoroform, FC(F)F = CCC1(N=CN2CCC(F)CC2C(F)(F)F)CCCCC1 + methane, C	reverse of the exchange of groups with methane	-5.7	-3.9
CCC1(NCN2CCC(F)CC2C(F)(F)F)CCCCC1 = CCC1(N=CN2CCC(F)CC2C(F)(F)F)CCCCC1 + hydrogen, [H][H]	reverse of the hydrogenation of the C=N bond	11.1	2.1
CCC1(NC(=O)C2CCC2)COC(NC(C)=O)C(Cl)C(OC)C1 + hydrogen chloride, Cl = CCC1(NC(=O)C2CCC2)COC(NC(C)=O)CC(OC)C1 + chlorine, ClCl	reverse of the chlorination of a saturated carbon	26.7	26.3
CCC(C)C(=O)NC1(CC)COC(NC(C)=O)CC(OC)C1 = CCC1(NC(=O)C2CCC2)COC(NC(C)=O)CC(OC)C1 + hydrogen, [H][H]	reverse of the opening of the four-membered ring with hydrogen	31.4	24.6
CCCCC(=O)NC1(CC)COC(NC(C)=O)CC(OC)C1 = CCC1(NC(=O)C2CCC2)COC(NC(C)=O)CC(OC)C1 + hydrogen, [H][H]	reverse of the opening of the four-membered ring with hydrogen	31.4	24.3
CCC1(NC(=O)C2(Cl)CCC2)COC(NC(C)=O)CC(OC)C1 + hydrogen chloride, Cl = CCC1(NC(=O)C2CCC2)COC(NC(C)=O)CC(OC)C1 + chlorine, ClCl	reverse of the chlorination of a saturated carbon	28.9	28.4
acetic acid, CC(=O)O + CCC1(NC(=O)C2CCC2)COC(N)CC(OC)C1 = CCC1(NC(=O)C2CCC2)COC(NC(C)=O)CC(OC)C1 + water, O	reverse of the hydrolysis of the C(=O)-N bond	-4.4	-2.8
CCC1(N)COC(NC(C)=O)CC(OC)C1 + carboxycyclobutane, O=C(O)C1CCC1 = CCC1(NC(=O)C2CCC2)COC(NC(C)=O)CC(OC)C1 + water, O	reverse of the hydrolysis of the C(=O)-N bond	-8.6	-5.2
ethane, CC + COC1CC(NC(C)=O)OCC(C)(NC(=O)C2CCC2)C1 = CCC1(NC(=O)C2CCC2)COC(NC(C)=O)CC(OC)C1 + methane, C	reverse of the exchange of groups with methane	-3.8	-2.1
ethane, CC + CCC1(NC(=O)C2CCC2)COC(NC=O)CC(OC)C1 = CCC1(NC(=O)C2CCC2)COC(NC(C)=O)CC(OC)C1 + methane, C	reverse of the exchange of groups with methane	-10.1	-10.0